Effects of one substituent, calculated (gas phase, 298.15 K, machine-learned potential, ±2 kJ/mol):

Bond dissociation enthalpy

substituent      molecule           product                     bond dissociation enthalpy (kJ/mol)
cyclopropyl      O=C1OCCC1C1CC1     O=C1O[CH]CC1C1CC1 + [H]     406
dimethylamino    CN(C)C1CCOC1=O     CN(C)C1C[CH]OC1=O + [H]     406
tert-butyl       CC(C)(C)C1CCOC1=O  CC(C)(C)C1C[CH]OC1=O + [H]  406
ethynyl          C#CC1CCOC1=O       C#CC1C[CH]OC1=O + [H]       408
amino            NC1CCOC1=O         NC1C[CH]OC1=O + [H]         408
trifluoromethyl  O=C1OCCC1C(F)(F)F  O=C1O[CH]CC1C(F)(F)F + [H]  408
mercapto         O=C1OCCC1S         O=C1O[CH]CC1S + [H]         410
carboxy          O=C(O)C1CCOC1=O    O=C(O)C1C[CH]OC1=O + [H]    411

Proton affinity

substituent  molecule               product                    proton affinity (kJ/mol)
silyl        O=CC([SiH3])Cc1ccco1   [OH+]=CC([SiH3])Cc1ccco1   832
H            O=CCCc1ccco1           [OH+]=CCCc1ccco1           836
formyl       O=CC(C=O)Cc1ccco1      O=CC(C=[OH+])Cc1ccco1      838
allyl        C=CCC(C=O)Cc1ccco1     C=CCC(C=[OH+])Cc1ccco1     842
2-furyl      O=CC(Cc1ccco1)c1ccco1  [OH+]=CC(Cc1ccco1)c1ccco1  845
isopropyl    CC(C)C(C=O)Cc1ccco1    CC(C)C(C=[OH+])Cc1ccco1    849